## Enthalpies of homolysis (calculated, isolated molecules, 298.15 K, ±2 kJ/mol)

### CC(C)(C)C#[N+][O-]

bond: radicals formed | enthalpy of homolysis (kJ/mol)
C-H: [CH2]C(C)(C)C#[N+][O-] + hydrogen atom, [H] | 431.8
C-C: tert-butyl radical, C[C](C)C + [C]#[N+][O-] | 392.9
C-C: methyl radical, [CH3] + C[C](C)C#[N+][O-] | 315.0

### CN(C)c1csc(C=O)n1

C-H: CN(C)c1[c]sc(C=O)n1 + hydrogen atom, [H] | 472.9
C-N: C[N]C + O=Cc1n[c]cs1 | 421.2
C-C: CN(C)c1cs[c]n1 + formyl radical, [CH]=O | 409.0
C-H: CN(C)c1csc([C]=O)n1 + hydrogen atom, [H] | 386.9
C-H: [CH2]N(C)c1csc(C=O)n1 + hydrogen atom, [H] | 383.9
C-N: methyl radical, [CH3] + C[N]c1csc(C=O)n1 | 299.9

### Cc1ccc(COCCc2ccccc2)cc1

C-H: Cc1ccc(COCCc2cc[c]cc2)cc1 + hydrogen atom, [H] | 471.9
C-H: Cc1ccc(COCCc2[c]cccc2)cc1 + hydrogen atom, [H] | 470.6
C-H: Cc1ccc(COCCc2c[c]ccc2)cc1 + hydrogen atom, [H] | 470.5
C-H: Cc1[c]cc(COCCc2ccccc2)cc1 + hydrogen atom, [H] | 470.5
C-H: Cc1c[c]c(COCCc2ccccc2)cc1 + hydrogen atom, [H] | 469.9
C-C: [CH2]COCc1ccc(C)cc1 + phenyl radical, [c]1ccccc1 | 439.3
C-C: methyl radical, [CH3] + [c]1ccc(COCCc2ccccc2)cc1 | 431.8
C-C: Cc1cc[c]cc1 + [CH2]OCCc1ccccc1 | 422.3
C-H: Cc1ccc(CO[CH]Cc2ccccc2)cc1 + hydrogen atom, [H] | 398.4
C-H: Cc1ccc(COC[CH]c2ccccc2)cc1 + hydrogen atom, [H] | 379.7
C-H: [CH2]c1ccc(COCCc2ccccc2)cc1 + hydrogen atom, [H] | 373.5
C-O: Cc1ccc(C[O])cc1 + [CH2]Cc1ccccc1 | 369.1
C-H: Cc1ccc([CH]OCCc2ccccc2)cc1 + hydrogen atom, [H] | 353.6
C-C: [CH2]OCc1ccc(C)cc1 + benzyl radical, [CH2]c1ccccc1 | 320.8
C-O: [CH2]c1ccc(C)cc1 + [O]CCc1ccccc1 | 311.4

### CC(C)c1cccc(C#N)n1

C-C: CC(C)c1ccc[c]n1 + [C]#N | 527.7
C-H: CC(C)c1cc[c]c(C#N)n1 + hydrogen atom, [H] | 480.5
C-H: CC(C)c1[c]ccc(C#N)n1 + hydrogen atom, [H] | 474.4
C-H: CC(C)c1c[c]cc(C#N)n1 + hydrogen atom, [H] | 471.2
C-H: [CH2]C(C)c1cccc(C#N)n1 + hydrogen atom, [H] | 427.7
C-C: isopropyl radical, C[CH]C + N#Cc1ccc[c]n1 | 416.4
C-H: C[C](C)c1cccc(C#N)n1 + hydrogen atom, [H] | 361.2
C-C: methyl radical, [CH3] + C[CH]c1cccc(C#N)n1 | 323.4

### C#Cc1ncccc1O

C-C: [C]#C + Oc1[c]nccc1 | 563.4
C-H: [C]#Cc1ncccc1O + hydrogen atom, [H] | 541.4
C-O: C#Cc1[c]cccn1 + hydroxyl radical, [OH] | 480.6
C-H: C#Cc1ncc[c]c1O + hydrogen atom, [H] | 479.3
C-H: C#Cc1nc[c]cc1O + hydrogen atom, [H] | 473.6
C-H: C#Cc1n[c]ccc1O + hydrogen atom, [H] | 453.9
O-H: C#Cc1ncccc1[O] + hydrogen atom, [H] | 380.6